# Conformers (computed, gas phase, atoms numbered as in the SMILES, hydrogens last, ±0.1 kcal/mol)

## CC(=O)OC/C=C/CC=O

conformer	shape	energy above the lowest (kcal/mol)
1	C1-C2-O4-C5 -179°; C2-O4-C5-C6 79°; O4-C5-C6-C7 116°; C6-C7-C8-C9 -126°; C7-C8-C9-O10 -3°	0.00
2	C1-C2-O4-C5 -180°; C2-O4-C5-C6 -179°; O4-C5-C6-C7 -122°; C6-C7-C8-C9 -128°; C7-C8-C9-O10 -3°	0.42
3	C1-C2-O4-C5 -176°; C2-O4-C5-C6 83°; O4-C5-C6-C7 -110°; C6-C7-C8-C9 -114°; C7-C8-C9-O10 128°	0.42
4	C1-C2-O4-C5 179°; C2-O4-C5-C6 180°; O4-C5-C6-C7 -2°; C6-C7-C8-C9 -110°; C7-C8-C9-O10 -116°	0.63
5	C1-C2-O4-C5 179°; C2-O4-C5-C6 -178°; O4-C5-C6-C7 1°; C6-C7-C8-C9 -127°; C7-C8-C9-O10 -3°	0.64

## CC(=O)OC/C=C\CC=O

conformer	shape	energy above the lowest (kcal/mol)
1	C1-C2-O4-C5 174°; C2-O4-C5-C6 -86°; O4-C5-C6-C7 107°; C6-C7-C8-C9 -117°; C7-C8-C9-O10 -7°	0.00
2	C1-C2-O4-C5 -177°; C2-O4-C5-C6 83°; O4-C5-C6-C7 -119°; C6-C7-C8-C9 -72°; C7-C8-C9-O10 17°	0.03
3	C1-C2-O4-C5 -178°; C2-O4-C5-C6 82°; O4-C5-C6-C7 -121°; C6-C7-C8-C9 -80°; C7-C8-C9-O10 109°	0.85
4	C1-C2-O4-C5 179°; C2-O4-C5-C6 -78°; O4-C5-C6-C7 -112°; C6-C7-C8-C9 -80°; C7-C8-C9-O10 115°	1.84
5	C1-C2-O4-C5 -180°; C2-O4-C5-C6 180°; O4-C5-C6-C7 -123°; C6-C7-C8-C9 -124°; C7-C8-C9-O10 -2°	2.03

## CC(=O)OC/C=C/COS(=O)(=O)O

conformer	shape	energy above the lowest (kcal/mol)
1	C1-C2-O4-C5 179°; C2-O4-C5-C6 78°; O4-C5-C6-C7 119°; C6-C7-C8-O9 125°; C7-C8-O9-S10 176°	0.00
2	C1-C2-O4-C5 -180°; C2-O4-C5-C6 179°; O4-C5-C6-C7 2°; C6-C7-C8-O9 121°; C7-C8-O9-S10 177°	0.13
3	C1-C2-O4-C5 -179°; C2-O4-C5-C6 -178°; O4-C5-C6-C7 1°; C6-C7-C8-O9 2°; C7-C8-O9-S10 179°	0.24
4	C1-C2-O4-C5 -180°; C2-O4-C5-C6 -177°; O4-C5-C6-C7 -126°; C6-C7-C8-O9 -122°; C7-C8-O9-S10 -175°	0.49
5	C1-C2-O4-C5 -179°; C2-O4-C5-C6 177°; O4-C5-C6-C7 123°; C6-C7-C8-O9 1°; C7-C8-O9-S10 177°	0.53

## CC(=O)OC/C=C/CP(C)(C)=O

conformer	shape	energy above the lowest (kcal/mol)
1	C1-C2-O4-C5 -176°; C2-O4-C5-C6 77°; O4-C5-C6-C7 -113°; C6-C7-C8-P9 -103°; C7-C8-P9-C10 63°	0.00
2	C1-C2-O4-C5 167°; C2-O4-C5-C6 -73°; O4-C5-C6-C7 -20°; C6-C7-C8-P9 -109°; C7-C8-P9-C10 -175°	0.26
3	C1-C2-O4-C5 178°; C2-O4-C5-C6 -79°; O4-C5-C6-C7 -6°; C6-C7-C8-P9 -102°; C7-C8-P9-C10 58°	0.92
4	C1-C2-O4-C5 -179°; C2-O4-C5-C6 77°; O4-C5-C6-C7 112°; C6-C7-C8-P9 -117°; C7-C8-P9-C10 70°	1.13

## CC(=O)OC/C=C/CS(C)(=O)=O

conformer	shape	energy above the lowest (kcal/mol)
1	C1-C2-O4-C5 -171°; C2-O4-C5-C6 76°; O4-C5-C6-C7 -108°; C6-C7-C8-S9 -86°; C7-C8-S9-C10 -55°	0.00
2	C1-C2-O4-C5 -178°; C2-O4-C5-C6 76°; O4-C5-C6-C7 -127°; C6-C7-C8-S9 -123°; C7-C8-S9-C10 56°	0.30
3	C1-C2-O4-C5 180°; C2-O4-C5-C6 -78°; O4-C5-C6-C7 -116°; C6-C7-C8-S9 -119°; C7-C8-S9-C10 64°	0.83
4	C1-C2-O4-C5 179°; C2-O4-C5-C6 -175°; O4-C5-C6-C7 -123°; C6-C7-C8-S9 -118°; C7-C8-S9-C10 65°	1.24
5	C1-C2-O4-C5 -180°; C2-O4-C5-C6 -176°; O4-C5-C6-C7 -121°; C6-C7-C8-S9 119°; C7-C8-S9-C10 -65°	1.50

## CC(=O)OC/C=C\CS(C)(=O)=O

conformer	shape	energy above the lowest (kcal/mol)
1	C1-C2-O4-C5 -177°; C2-O4-C5-C6 83°; O4-C5-C6-C7 -119°; C6-C7-C8-S9 138°; C7-C8-S9-C10 -67°	0.00
2	C1-C2-O4-C5 177°; C2-O4-C5-C6 -84°; O4-C5-C6-C7 116°; C6-C7-C8-S9 87°; C7-C8-S9-C10 178°	0.51
3	C1-C2-O4-C5 -178°; C2-O4-C5-C6 82°; O4-C5-C6-C7 -118°; C6-C7-C8-S9 -82°; C7-C8-S9-C10 -57°	0.78
4	C1-C2-O4-C5 -179°; C2-O4-C5-C6 76°; O4-C5-C6-C7 92°; C6-C7-C8-S9 -114°; C7-C8-S9-C10 65°	2.24